Electron affinities of radicals, computed (gas phase, 298.15 K, from a machine-learned potential, ±0.019 eV)

radical	anion	electron affinity (eV)
COC(=O)[CH]C#N	COC(=O)[CH-]C#N	2.791